## Reaction enthalpies from bond strengths, computed (isolated molecules, 298.15 K, bond dissociation enthalpies in kJ/mol, ±3 kJ/mol)

N#Cc1cccc(C(=O)NCCO)c1 + hydrogen bromide (Br) -> OCCBr + N#Cc1cccc(C(N)=O)c1; broken C-N in N#Cc1cccc(C(=O)NCCO)c1 405.0, Br-H in hydrogen bromide (Br) 364.7; formed C-Br in OCCBr 302.7, N-H in N#Cc1cccc(C(N)=O)c1 464.3; ΔH 769.7 - 767.0 = 2.7 kJ/mol